Calculated heats of reaction (gas phase, 298.15 K, ±3 kJ/mol):

reaction: type; heat of reaction (kJ/mol); Gibbs energy of reaction (kJ/mol)
COc1nc(N)c(C)[nH]1 + ClCl = Cc1[nH]c(OCCl)nc1N + Cl: chlorination of a saturated carbon; -122; -120
NCCOC(=O)NCc1ccccc1 + ClCl = NCC(Cl)OC(=O)NCc1ccccc1 + Cl: chlorination of a saturated carbon; -126; -125
CSC1COC(=O)C1 + OO = CS(=O)C1COC(=O)C1 + O: oxidation of the sulfur atom with hydrogen peroxide; -218; -211
CN(CCN)C(=O)CS(C)(=O)=O + ClCl = CN(CCN)C(=O)CS(=O)(=O)CCl + Cl: chlorination of a saturated carbon; -91; -87
COc1ccccc1C(C)=O + CO = COc1ccccc1C(C)(O)OC: addition of methanol to the carbonyl group; -29; 26
COc1ccc2cc(N)oc2c1 + O[N+](=O)[O-] = COc1ccc2c([N+](=O)[O-])c(N)oc2c1 + O: nitration of the aromatic ring with nitric acid; -151; -143